Conformers, computed (isolated molecules, atoms numbered as in the SMILES, hydrogens last, ±0.1 kcal/mol)

CS/C=N\OC(=O)CC1CCC1

conformer: shape | relative energy (kcal/mol)
1: C1-S2-C3-N4 180°; C3-N4-O5-C6 -178°; N4-O5-C6-O7 0°; O5-C6-C8-C9 176°; C6-C8-C9-C10 -70° | 0.00
2: C1-S2-C3-N4 -179°; C3-N4-O5-C6 173°; N4-O5-C6-O7 -4°; O5-C6-C8-C9 163°; C6-C8-C9-C10 -68° | 0.00
3: C1-S2-C3-N4 180°; C3-N4-O5-C6 174°; N4-O5-C6-O7 0°; O5-C6-C8-C9 66°; C6-C8-C9-C10 63° | 0.35
4: C1-S2-C3-N4 -180°; C3-N4-O5-C6 173°; N4-O5-C6-O7 0°; O5-C6-C8-C9 96°; C6-C8-C9-C10 -53° | 0.57

N[C@@H](S)C(=O)NCB(O)O

1: H11-N1-C2-S3 162°; N1-C2-S3-H14 58°; N1-C2-C4-O5 157°; C2-C4-N6-C7 -171°; C4-N6-C7-B8 -63°; hydrogen bond O9-H···O5 1.78 Å | 0.00
2: H11-N1-C2-S3 167°; N1-C2-S3-H14 -174°; N1-C2-C4-O5 161°; C2-C4-N6-C7 179°; C4-N6-C7-B8 60°; hydrogen bond O9-H···O5 1.78 Å | 0.75
3: H11-N1-C2-S3 -77°; N1-C2-S3-H14 68°; N1-C2-C4-O5 -43°; C2-C4-N6-C7 174°; C4-N6-C7-B8 -174° | 2.37
4: H11-N1-C2-S3 44°; N1-C2-S3-H14 -109°; N1-C2-C4-O5 -33°; C2-C4-N6-C7 163°; C4-N6-C7-B8 -83° | 6.44
5: H11-N1-C2-S3 -79°; N1-C2-S3-H14 155°; N1-C2-C4-O5 -24°; C2-C4-N6-C7 176°; C4-N6-C7-B8 36° | 8.75